## Calculated conformers (isolated molecules, atoms numbered as in the SMILES, hydrogens last, ±0.4 kJ/mol)

### OB(O)/C=C\[C@@H]1C[C@@H]1CF

conformer: shape | energy above the lowest (kJ/mol)
- 1: H11-O1-B2-O3 172°; O1-B2-O3-H12 -1°; O1-B2-C4-C5 -46°; C4-C5-C6-C7 169°; C7-C8-C9-F10 -150° | 0.00
- 2: H11-O1-B2-O3 -180°; O1-B2-O3-H12 0°; O1-B2-C4-C5 -179°; C4-C5-C6-C7 -155°; C7-C8-C9-F10 84° | 4.59
- 3: H11-O1-B2-O3 174°; O1-B2-O3-H12 178°; O1-B2-C4-C5 -49°; C4-C5-C6-C7 169°; C7-C8-C9-F10 -150° | 7.92

### OB(O)/C=C\[C@@H]1C[C@H]1CF

- 1: H11-O1-B2-O3 173°; O1-B2-O3-H12 -1°; O1-B2-C4-C5 -30°; C4-C5-C6-C7 -175°; C7-C8-C9-F10 138° | 0.00
- 2: H11-O1-B2-O3 0°; O1-B2-O3-H12 180°; O1-B2-C4-C5 -2°; C4-C5-C6-C7 -148°; C7-C8-C9-F10 32° | 6.72
- 3: H11-O1-B2-O3 174°; O1-B2-O3-H12 177°; O1-B2-C4-C5 -33°; C4-C5-C6-C7 -175°; C7-C8-C9-F10 138° | 8.91

### COC/C(O)=C\F

- 1: C1-O2-C3-C4 74°; O2-C3-C4-O5 43°; C3-C4-O5-H13 -20°; hydrogen bond O5-H···O2 2.16 Å | 0.00
- 2: C1-O2-C3-C4 180°; O2-C3-C4-O5 1°; C3-C4-O5-H13 0°; hydrogen bond O5-H···O2 1.93 Å | 6.18
- 3: C1-O2-C3-C4 72°; O2-C3-C4-O5 70°; C3-C4-O5-H13 -174° | 13.58
- 4: C1-O2-C3-C4 -177°; O2-C3-C4-O5 70°; C3-C4-O5-H13 -174° | 16.41
- 5: C1-O2-C3-C4 86°; O2-C3-C4-O5 -70°; C3-C4-O5-H13 176° | 17.84

### N#Cc1cc(C[C@@H]2CCN[C@H](C(=O)Oc3conn3)O2)co1

- 1: C4-C5-C6-C7 121°; C5-C6-C7-C8 -175°; N10-C11-C12-O13 37°; C11-C12-O14-C15 -178°; C12-O14-C15-C16 1°; C6 on C7 equatorial; C12 on C11 equatorial | 0.00
- 2: C4-C5-C6-C7 122°; C5-C6-C7-C8 -178°; N10-C11-C12-O13 -130°; C11-C12-O14-C15 179°; C12-O14-C15-C16 2°; C6 on C7 equatorial; C12 on C11 equatorial | 0.86
- 3: C4-C5-C6-C7 64°; C5-C6-C7-C8 58°; N10-C11-C12-O13 40°; C11-C12-O14-C15 -177°; C12-O14-C15-C16 -4°; C6 on C7 equatorial; C12 on C11 equatorial | 1.23
- 4: C4-C5-C6-C7 67°; C5-C6-C7-C8 60°; N10-C11-C12-O13 38°; C11-C12-O14-C15 -177°; C12-O14-C15-C16 -3°; C6 on C7 equatorial; C12 on C11 equatorial | 1.26
- 5: C4-C5-C6-C7 -67°; C5-C6-C7-C8 -64°; N10-C11-C12-O13 -125°; C11-C12-O14-C15 -180°; C12-O14-C15-C16 1°; C6 on C7 equatorial; C12 on C11 equatorial | 4.67

### CC(=O)N[C@@](N)(O)Cc1ccc([N+](=O)[O-])cc1

- 1: C1-C2-N4-C5 -178°; C2-N4-C5-N6 -166°; N4-C5-N6-H22 -167°; N4-C5-O7-H24 47°; N4-C5-C8-C9 176°; hydrogen bond O7-H···O3 1.89 Å | 0.00
- 2: C1-C2-N4-C5 -175°; C2-N4-C5-N6 -167°; N4-C5-N6-H22 -168°; N4-C5-O7-H24 47°; N4-C5-C8-C9 177°; hydrogen bond O7-H···O3 1.88 Å | 0.01
- 3: C1-C2-N4-C5 -170°; C2-N4-C5-N6 -173°; N4-C5-N6-H22 -176°; N4-C5-O7-H24 52°; N4-C5-C8-C9 45°; hydrogen bond O7-H···O3 1.96 Å | 0.24
- 4: C1-C2-N4-C5 -173°; C2-N4-C5-N6 -173°; N4-C5-N6-H22 -177°; N4-C5-O7-H24 52°; N4-C5-C8-C9 45°; hydrogen bond O7-H···O3 1.96 Å | 0.38
- 5: C1-C2-N4-C5 -175°; C2-N4-C5-N6 -154°; N4-C5-N6-H22 -167°; N4-C5-O7-H24 37°; N4-C5-C8-C9 -58°; hydrogen bond O7-H···O3 1.79 Å | 3.53

### NN[C@@H](N)c1ccccc1N

- 1: H12-N1-N2-C3 40°; N1-N2-C3-N4 66°; N2-C3-N4-H16 -165°; N2-C3-C5-C6 123°; C9-C10-N11-H22 -146° | 0.00
- 2: H12-N1-N2-C3 35°; N1-N2-C3-N4 178°; N2-C3-N4-H16 -56°; N2-C3-C5-C6 111°; C9-C10-N11-H22 149°; hydrogen bond N11-H···N4 2.11 Å | 0.70
- 3: H12-N1-N2-C3 30°; N1-N2-C3-N4 172°; N2-C3-N4-H16 74°; N2-C3-C5-C6 -11°; C9-C10-N11-H22 -144°; hydrogen bond N11-H···N4 2.21 Å | 3.92
- 4: H12-N1-N2-C3 -88°; N1-N2-C3-N4 69°; N2-C3-N4-H16 61°; N2-C3-C5-C6 -12°; C9-C10-N11-H22 -143°; hydrogen bond N11-H···N4 2.23 Å | 7.25
- 5: H12-N1-N2-C3 -29°; N1-N2-C3-N4 -63°; N2-C3-N4-H16 70°; N2-C3-C5-C6 4°; C9-C10-N11-H22 -150°; hydrogen bond N11-H···N4 2.06 Å | 10.42